Electron affinities of radicals, calculated (gas phase, 298.15 K, ±2 kJ/mol)

radical: anion; electron affinity (kJ/mol)
[CH2]C(=O)CC(=O)C=CCF: [CH2-]C(=O)CC(=O)C=CCF; 232
CC(=O)[CH]C(=O)C=CCF: CC(=O)[CH-]C(=O)C=CCF; 287
[CH2]C(=O)C(C)CCCN: [CH2-]C(=O)C(C)CCCN; 207
C[C](CCCN)C(C)=O: CC(=O)[C-](C)CCCN; 140
CC(=O)C(C)CCC[NH]: CC(=O)C(C)CCC[NH-]; 113